Conformers, calculated (gas phase, atoms numbered as in the SMILES, hydrogens last, ±0.4 kJ/mol)

C=CC(C=C)O/C=C/[C@H]1CO1:

conformer	shape	energy above the lowest (kJ/mol)
1	C1-C2-C3-C4 -119°; C2-C3-C4-C5 -117°; C2-C3-O6-C7 168°; C3-O6-C7-C8 169°; C7-C8-C9-C10 -72°	0.00
2	C1-C2-C3-C4 118°; C2-C3-C4-C5 116°; C2-C3-O6-C7 -170°; C3-O6-C7-C8 173°; C7-C8-C9-C10 -72°	0.07
3	C1-C2-C3-C4 114°; C2-C3-C4-C5 -109°; C2-C3-O6-C7 164°; C3-O6-C7-C8 0°; C7-C8-C9-C10 -74°	0.73
4	C1-C2-C3-C4 5°; C2-C3-C4-C5 -113°; C2-C3-O6-C7 -157°; C3-O6-C7-C8 -174°; C7-C8-C9-C10 -72°	2.59
5	C1-C2-C3-C4 5°; C2-C3-C4-C5 -118°; C2-C3-O6-C7 -80°; C3-O6-C7-C8 1°; C7-C8-C9-C10 -74°	5.32

C=CC(C=C)O/C=C\[C@H]1CO1:

conformer	shape	energy above the lowest (kJ/mol)
1	C1-C2-C3-C4 -119°; C2-C3-C4-C5 -115°; C2-C3-O6-C7 170°; C3-O6-C7-C8 168°; C7-C8-C9-C10 149°	0.00
2	C1-C2-C3-C4 -121°; C2-C3-C4-C5 -114°; C2-C3-O6-C7 167°; C3-O6-C7-C8 160°; C7-C8-C9-C10 148°	0.10
3	C1-C2-C3-C4 -118°; C2-C3-C4-C5 -115°; C2-C3-O6-C7 170°; C3-O6-C7-C8 173°; C7-C8-C9-C10 148°	0.12
4	C1-C2-C3-C4 115°; C2-C3-C4-C5 118°; C2-C3-O6-C7 68°; C3-O6-C7-C8 -172°; C7-C8-C9-C10 54°	7.14

CCO[C@]1([C@H](CO)OC)C[C@H](Br)c2c1cnn2C(F)(F)F:

conformer	shape	energy above the lowest (kJ/mol)
1	C1-C2-O3-C4 -177°; C2-O3-C4-C5 -175°; O3-C4-C5-C6 52°; C4-C5-C6-O7 -77°; C5-C6-O7-H30 45°; hydrogen bond O7-H···O3 1.97 Å	0.00
2	C1-C2-O3-C4 177°; C2-O3-C4-C5 -80°; O3-C4-C5-C6 -55°; C4-C5-C6-O7 72°; C5-C6-O7-H30 -57°; hydrogen bond O7-H···O3 2.02 Å	0.84
3	C1-C2-O3-C4 -170°; C2-O3-C4-C5 -163°; O3-C4-C5-C6 -160°; C4-C5-C6-O7 -58°; C5-C6-O7-H30 -53°	5.79
4	C1-C2-O3-C4 -171°; C2-O3-C4-C5 -162°; O3-C4-C5-C6 -163°; C4-C5-C6-O7 -59°; C5-C6-O7-H30 -48°	6.15
5	C1-C2-O3-C4 -170°; C2-O3-C4-C5 -162°; O3-C4-C5-C6 177°; C4-C5-C6-O7 60°; C5-C6-O7-H30 82°	9.23